Bond strengths (computed, isolated molecules, 298.15 K, machine-learned potential, ±0.5 kcal/mol)

**CC(=O)CC(=O)C(F)F**

bond: radicals formed | bond dissociation enthalpy (kcal/mol)
- C-C: C[C]=O + [CH2]C(=O)C(F)F | 75.4
- C-C: [CH2]C(C)=O + O=[C]C(F)F | 80.1
- C-C: CC(=O)C[C]=O + F[CH]F | 82.2
- C-C: [CH3] + O=[C]CC(=O)C(F)F | 86.4
- C-H: CC(=O)[CH]C(=O)C(F)F + [H] | 91.5
- C-H: CC(=O)CC(=O)[C](F)F + [H] | 93.8
- C-H: [CH2]C(=O)CC(=O)C(F)F + [H] | 96.5
- C-F: CC(=O)CC(=O)[CH]F + [F] | 107.6

**CC(CC#N)S(C)(=O)=O**

- C-S: C[CH]CC#N + C[S](=O)=O | 70.8
- C-S: CC(CC#N)[S](=O)=O + [CH3] | 72.3
- C-C: C[CH]S(C)(=O)=O + [CH2]C#N | 82.1
- C-H: CC([CH]C#N)S(C)(=O)=O + [H] | 92.4
- C-C: [CH3] + CS(=O)(=O)[CH]CC#N | 92.9
- C-H: C[C](CC#N)S(C)(=O)=O + [H] | 98.2
- C-H: [CH2]C(CC#N)S(C)(=O)=O + [H] | 101.1
- C-H: [CH2]S(=O)(=O)C(C)CC#N + [H] | 104.6
- C-C: [CH2]C(C)S(C)(=O)=O + [C]#N | 118.7